## Bond dissociation enthalpies of NC(=O)c1ccccc1, computed (isolated molecules, 298.15 K, ±2 kJ/mol)

bond: radicals formed, bond dissociation enthalpy (kJ/mol)
C-H: NC(=O)c1cc[c]cc1 + [H], 472.3
C-H: NC(=O)c1c[c]ccc1 + [H], 472.2
C-H: NC(=O)c1[c]cccc1 + [H], 463.5
N-H: [NH]C(=O)c1ccccc1 + [H], 461.9
C-C: N[C]=O + [c]1ccccc1, 420.0
C-N: [NH2] + O=[C]c1ccccc1, 409.6